Hydrolysis of the C(=O)-N bond with O by substituent, computed (gas phase, 298.15 K, ±0.03 eV)

{"substituent": "fluoro", "molecule": "C=Cc1cccc(C(=O)NCF)c1", "product": "C=Cc1cccc(C(=O)O)c1 + NCF", "reaction_enthalpy_ev": -0.077}
{"substituent": "bromo", "molecule": "C=Cc1cccc(C(=O)NCBr)c1", "product": "C=Cc1cccc(C(=O)O)c1 + NCBr", "reaction_enthalpy_ev": 0.038}
{"substituent": "formyl", "molecule": "C=Cc1cccc(C(=O)NCC=O)c1", "product": "C=Cc1cccc(C(=O)O)c1 + NCC=O", "reaction_enthalpy_ev": 0.247}
{"substituent": "methyl", "molecule": "C=Cc1cccc(C(=O)NCC)c1", "product": "C=Cc1cccc(C(=O)O)c1 + CCN", "reaction_enthalpy_ev": 0.252}
{"substituent": "acetyl", "molecule": "C=Cc1cccc(C(=O)NCC(C)=O)c1", "product": "C=Cc1cccc(C(=O)O)c1 + CC(=O)CN", "reaction_enthalpy_ev": 0.279}